Tautomers (computed, gas phase, 298.15 K, machine-learned potential, ±1.3 kJ/mol)

| tautomer A | tautomer B | ΔH (A to B) (kJ/mol) | ΔG (A to B) (kJ/mol) | B at equilibrium (%) |
| --- | --- | --- | --- | --- |
| C=CCCC(=N)O | C=CCCC(N)=O | -49.1 | -52.6 | >99 |
| C=CCCC(=N)O | C=CCC=C(N)O | 45.5 | 46.0 | <1 |
| CC#CCC(=O)Br | CC#CC=C(O)Br | 53.7 | 55.3 | <1 |
| CSC(=O)C[SiH3] | CSC(O)=C[SiH3] | 80.0 | 81.8 | <1 |
| NC=CS | N=CCS | 5.8 | 5.8 | 9 |
| NC=CS | NCC=S | 29.6 | 30.2 | <1 |